Enthalpies of isomers of C10H11FN2O3S2, computed (isolated molecules, 298.15 K, ±1.2 kJ/mol)

isomer	ΔH relative to the lowest isomer listed (kJ/mol)
O=[N+]([O-])[C@@H]1CC[C@@H](Oc2cc(F)cc(S)n2)SC1	12.0
O=[N+]([O-])[C@@H]1CC[C@H](Oc2cc(F)cc(S)n2)SC1	0.0